Enthalpies of isomers (computed, gas phase, 298.15 K, machine-learned potential, ±0.3 kcal/mol):

**C7H7ClFN6OPS**

| isomer | ΔH relative to the lowest isomer listed (kcal/mol) |
| --- | --- |
| CC[P@@](c1cc(/N=N/c2nnns2)no1)[C@H](F)Cl | 0.0 |
| CC[P@@](c1cc(/N=N/c2nnns2)no1)[C@@H](F)Cl | 4.2 |
| CC[P@@](c1cc(/N=N\c2nnns2)no1)[C@H](F)Cl | 10.4 |
| CC[P@@](c1cc(/N=N\c2nnns2)no1)[C@@H](F)Cl | 10.5 |

**C7H9F3O3**

| isomer | ΔH relative to the lowest isomer listed (kcal/mol) |
| --- | --- |
| O=C(O)[C@@H]1CCC[C@H](C(F)(F)F)O1 | 0.0 |
| O=C(O)[C@@H]1CCC[C@@H](C(F)(F)F)O1 | 0.8 |

**C15H14ClFN2O4S**

| isomer | ΔH relative to the lowest isomer listed (kcal/mol) |
| --- | --- |
| C[C@@H](c1c(F)c(C=O)c([N+](=O)[O-])n1C)[C@@H](O)Sc1cccc(Cl)c1 | 0.0 |
| C[C@@H](c1c(F)c(C=O)c([N+](=O)[O-])n1C)[C@H](O)Sc1cccc(Cl)c1 | 1.0 |

**C16H32BN3O2S**

| isomer | ΔH relative to the lowest isomer listed (kcal/mol) |
| --- | --- |
| C[C@@]1(B(O)O)CCS[C@](CC[C@@]23CCCN[C@@H]2CCC3)(NN)C1 | 0.0 |
| C[C@@]1(B(O)O)CCS[C@@](CC[C@]23CCCN[C@@H]2CCC3)(NN)C1 | 2.4 |
| C[C@@]1(B(O)O)CCS[C@@](CC[C@@]23CCCN[C@H]2CCC3)(NN)C1 | 3.6 |